Electron affinities of radicals (calculated, isolated molecules, 298.15 K, machine-learned potential, ±3 kJ/mol)

radical,anion,electron affinity (kJ/mol)
C#CC1CCN(C[NH])C1,C#CC1CCN(C[NH-])C1,112
[NH]CCC(=O)c1cccc(Cc2ccccc2)c1,[NH-]CCC(=O)c1cccc(Cc2ccccc2)c1,142
C[C](Cc1ccccc1)C(C)=O,CC(=O)[C-](C)Cc1ccccc1,162
[CH2]C(=O)NC1COC(C(C)(C)C)C1,[CH2-]C(=O)NC1COC(C(C)(C)C)C1,167
[CH2]C(=O)NC(NC(=O)c1ncc(N)nn1)c1ccc(C(C)=O)nn1,[CH2-]C(=O)NC(NC(=O)c1ncc(N)nn1)c1ccc(C(C)=O)nn1,189
[CH2]C(=O)C(C)Cc1ccccc1,[CH2-]C(=O)C(C)Cc1ccccc1,200
NC[CH]C(=O)c1cccc(Cc2ccccc2)c1,NC[CH-]C(=O)c1cccc(Cc2ccccc2)c1,219
[CH2]C(=O)c1ccc(C(NC(C)=O)NC(=O)c2ncc(N)nn2)nn1,[CH2-]C(=O)c1ccc(C(NC(C)=O)NC(=O)c2ncc(N)nn2)nn1,277
CC(=O)[N]C1COC(C(C)(C)C)C1,CC(=O)[N-]C1COC(C(C)(C)C)C1,282
[C]#CC1CCN(CN)C1,[C-]#CC1CCN(CN)C1,292
CC(=O)[N]C(NC(=O)c1ncc(N)nn1)c1ccc(C(C)=O)nn1,CC(=O)[N-]C(NC(=O)c1ncc(N)nn1)c1ccc(C(C)=O)nn1,332
CC(=O)NC(NC(=O)c1ncc([NH])nn1)c1ccc(C(C)=O)nn1,CC(=O)NC(NC(=O)c1ncc([NH-])nn1)c1ccc(C(C)=O)nn1,338
CC(=O)NC([N]C(=O)c1ncc(N)nn1)c1ccc(C(C)=O)nn1,CC(=O)NC([N-]C(=O)c1ncc(N)nn1)c1ccc(C(C)=O)nn1,352